**Calculated geometry (isolated molecules, Å, at the energy minimum)**

Cc1cccc(S(N)(=O)=O)n1, C6H8N2O2S:

Rotational constants (GHz): 1.925, 0.708, 0.580

19
Cc1cccc(S(N)(=O)=O)n1 C6H8N2O2S
H 1.27 3.21 0.84
N 0.77 -2.87 0.85
C -1.55 -0.25 -0.88
H -2.29 -0.93 -1.29
H -2.68 1.56 -1.15
C -0.77 1.92 -0.24
O -1.19 -3.16 -0.60
C -1.76 1.12 -0.79
H 2.43 2.00 0.27
C 0.41 1.34 0.22
S 0.04 -2.46 -0.55
C -0.34 -0.72 -0.40
O 1.02 -2.58 -1.58
N 0.62 0.02 0.14
H -0.90 2.99 -0.16
H 0.13 -2.86 1.63
C 1.51 2.15 0.83
H 1.60 -2.30 1.02
H 1.69 1.82 1.85

C[C@H](c1cc(N)cnn1)[C@H]1CCC[C@@H](Cl)C1, C12H18ClN3:

Rotational constants (GHz): 0.639, 0.304, 0.245

34
C[C@H](c1cc(N)cnn1)[C@H]1CCC[C@@H](Cl)C1 C12H18ClN3
Cl -0.88 -2.63 -3.08
N 2.11 0.17 2.49
H -0.06 1.71 -3.32
C -0.74 0.78 -0.79
C 0.59 -0.34 -3.18
H -1.55 1.32 -1.30
H -0.41 -3.40 3.18
H -0.05 2.92 1.00
C -0.73 -0.88 -2.67
C 0.59 -1.65 2.90
H 1.68 1.51 -3.16
H -1.82 -1.10 -0.83
H -1.56 -0.40 -3.18
H 1.40 -0.92 -2.73
C 0.72 1.13 -2.81
H -0.07 -1.28 -0.68
H 0.65 -0.48 -4.26
C -0.01 0.24 1.58
H 2.63 -1.44 3.62
H -1.38 2.61 2.11
H 1.15 -3.38 3.81
C -0.35 -0.99 2.14
H -1.34 -1.41 1.98
C 1.83 -0.99 3.04
N 1.19 0.81 1.75
C 0.59 1.34 -1.30
C -0.86 -0.70 -1.17
H -1.98 0.57 0.92
N 0.35 -2.84 3.55
H 1.41 0.84 -0.79
H 0.67 2.40 -1.06
C -1.03 2.48 1.08
C -0.99 0.99 0.72
H -1.72 3.01 0.42

CCCCN(C)C, C6H15N:

Rotational constants (GHz): 5.364, 1.216, 1.161

22
CCCCN(C)C C6H15N
H 2.39 1.08 -0.78
H 0.19 1.04 1.33
H -3.57 0.77 1.33
H 1.05 -2.17 -1.92
N 0.77 -0.26 -1.10
C -0.18 0.02 1.19
C 1.52 -1.18 -1.94
H -1.96 -0.97 0.53
C -1.62 0.05 0.70
H 2.57 -1.29 -1.62
C 0.75 -0.76 0.27
C -2.54 0.74 1.69
H -2.23 1.77 1.86
H -2.54 0.23 2.65
H 1.77 -0.76 0.69
H 0.76 1.78 -0.62
C 1.36 1.06 -1.18
H 0.42 -1.80 0.23
H -0.14 -0.45 2.17
H 1.39 1.38 -2.22
H 1.51 -0.83 -2.97
H -1.66 0.55 -0.27